Conformers (calculated, isolated molecules, atoms numbered as in the SMILES, hydrogens last, ±0.1 kcal/mol)

**C#C[C@H]1C[C@H]2CCCC[C@@H]2[C@H](S)C1**

conformer	shape	relative energy (kcal/mol)
1	C10-C11-S12-H29 -177°; C2 on C3 equatorial; C6 on C5 equatorial; C9 on C10 equatorial; S12 on C11 axial; C4 on C5 equatorial; C11 on C10 equatorial	0.00
2	C10-C11-S12-H29 -60°; C2 on C3 equatorial; C6 on C5 equatorial; C9 on C10 equatorial; S12 on C11 axial; C4 on C5 equatorial; C11 on C10 equatorial	0.38
3	C10-C11-S12-H29 -177°	6.98
4	C10-C11-S12-H29 71°	7.06

**C#C[C@H]1C[C@H](S)N[C@@H](/C=C\[C@H](O)Cc2csnc2S)C1**

conformer	shape	relative energy (kcal/mol)
1	C4-C5-S6-H26 -66°; N7-C8-C9-C10 -155°; C9-C10-C11-O12 -130°; C10-C11-O12-H32 -52°; C10-C11-C13-C14 -68°; C2 on C3 equatorial; S6 on C5 axial; C9 on C8 equatorial	0.00
2	C4-C5-S6-H26 170°; N7-C8-C9-C10 -64°; C9-C10-C11-O12 -135°; C10-C11-O12-H32 64°; C10-C11-C13-C14 -170°; C2 on C3 equatorial; S6 on C5 axial; C9 on C8 equatorial	0.70
3	C4-C5-S6-H26 -55°; N7-C8-C9-C10 28°; C9-C10-C11-O12 -130°; C10-C11-O12-H32 50°; C10-C11-C13-C14 -71°; C2 on C3 equatorial; S6 on C5 axial; C9 on C8 equatorial	1.12
4	C4-C5-S6-H26 172°; N7-C8-C9-C10 -64°; C9-C10-C11-O12 -141°; C10-C11-O12-H32 60°; C10-C11-C13-C14 -157°; C2 on C3 equatorial; S6 on C5 axial; C9 on C8 equatorial	2.94
5	C4-C5-S6-H26 37°; N7-C8-C9-C10 -65°; C9-C10-C11-O12 57°; C10-C11-O12-H32 -40°; C10-C11-C13-C14 -173°; C2 on C3 equatorial; S6 on C5 axial; C9 on C8 equatorial; hydrogen bond O12-H···N7 1.86 Å	3.09